**Conformers (calculated, gas phase, atoms numbered as in the SMILES, hydrogens last, machine-learned potential, ±0.4 kJ/mol)**

C1=C(Cc2ccccc2)CCC1:

conformer	shape	energy above the lowest (kJ/mol)
1	C1-C2-C3-C4 121°; C2-C3-C4-C5 129°	0.00
2	C1-C2-C3-C4 118°; C2-C3-C4-C5 -70°	0.20
3	C1-C2-C3-C4 3°; C2-C3-C4-C5 -87°	0.41

CC(=O)OCOCOCCl:

conformer	shape	energy above the lowest (kJ/mol)
1	C1-C2-O4-C5 -172°; C2-O4-C5-O6 70°; O4-C5-O6-C7 48°; C5-O6-C7-O8 -88°; O6-C7-O8-C9 -62°	0.00
2	C1-C2-O4-C5 -180°; C2-O4-C5-O6 -179°; O4-C5-O6-C7 -73°; C5-O6-C7-O8 -71°; O6-C7-O8-C9 -66°	2.34
3	C1-C2-O4-C5 180°; C2-O4-C5-O6 -180°; O4-C5-O6-C7 -90°; C5-O6-C7-O8 66°; O6-C7-O8-C9 62°	3.26
4	C1-C2-O4-C5 180°; C2-O4-C5-O6 -97°; O4-C5-O6-C7 80°; C5-O6-C7-O8 175°; O6-C7-O8-C9 66°	7.49
5	C1-C2-O4-C5 179°; C2-O4-C5-O6 177°; O4-C5-O6-C7 72°; C5-O6-C7-O8 134°; O6-C7-O8-C9 -57°	9.10

CN(CC(F)(F)F)[C@]1(F)CC[C@](/C(Br)=N\O)([Si](C)(C)C)C1:

conformer	shape	energy above the lowest (kJ/mol)
1	C1-N2-C3-C4 -101°; N2-C3-C4-F5 58°; C1-N2-C8-F9 -66°; C11-C12-C13-Br14 -25°; C13-N15-O16-H31 179°	0.00
2	C1-N2-C3-C4 -96°; N2-C3-C4-F5 178°; C1-N2-C8-F9 -69°; C11-C12-C13-Br14 -25°; C13-N15-O16-H31 -179°	1.13
3	C1-N2-C3-C4 71°; N2-C3-C4-F5 72°; C1-N2-C8-F9 -63°; C11-C12-C13-Br14 143°; C13-N15-O16-H31 180°	7.69
4	C1-N2-C3-C4 -71°; N2-C3-C4-F5 -73°; C1-N2-C8-F9 65°; C11-C12-C13-Br14 -24°; C13-N15-O16-H31 -179°	9.01
5	C1-N2-C3-C4 -70°; N2-C3-C4-F5 52°; C1-N2-C8-F9 60°; C11-C12-C13-Br14 -15°; C13-N15-O16-H31 -178°	11.59

CN(CC(F)(F)F)[C@]1(F)CC[C@@](/C(Br)=N/O)([Si](C)(C)C)C1:

conformer	shape	energy above the lowest (kJ/mol)
1	C1-N2-C3-C4 95°; N2-C3-C4-F5 63°; C1-N2-C8-F9 69°; C11-C12-C13-Br14 54°; C13-N15-O16-H31 -177°	0.00
2	C1-N2-C3-C4 -100°; N2-C3-C4-F5 59°; C1-N2-C8-F9 -68°; C11-C12-C13-Br14 -59°; C13-N15-O16-H31 -180°	3.01
3	C1-N2-C3-C4 71°; N2-C3-C4-F5 71°; C1-N2-C8-F9 -63°; C11-C12-C13-Br14 -161°; C13-N15-O16-H31 179°	8.79
4	C1-N2-C3-C4 -72°; N2-C3-C4-F5 -73°; C1-N2-C8-F9 64°; C11-C12-C13-Br14 -159°; C13-N15-O16-H31 179°	8.89
5	C1-N2-C3-C4 -72°; N2-C3-C4-F5 169°; C1-N2-C8-F9 64°; C11-C12-C13-Br14 49°; C13-N15-O16-H31 -179°	9.10

CC(C)CC(=O)CCC#N:

conformer	shape	energy above the lowest (kJ/mol)
1	C1-C2-C4-C5 -169°; C2-C4-C5-O6 14°; C4-C5-C7-C8 -176°; C5-C7-C8-C9 180°	0.00
2	C1-C2-C4-C5 -168°; C2-C4-C5-O6 14°; C4-C5-C7-C8 -158°; C5-C7-C8-C9 71°	2.31
3	C1-C2-C4-C5 -59°; C2-C4-C5-O6 106°; C4-C5-C7-C8 177°; C5-C7-C8-C9 179°	2.62
4	C1-C2-C4-C5 -173°; C2-C4-C5-O6 -100°; C4-C5-C7-C8 -151°; C5-C7-C8-C9 70°	3.11
5	C1-C2-C4-C5 -70°; C2-C4-C5-O6 -6°; C4-C5-C7-C8 -166°; C5-C7-C8-C9 71°	3.34

COC1CCC(=O)CC1:

conformer	shape	energy above the lowest (kJ/mol)
1	C1-O2-C3-C4 170°	0.00
2	C1-O2-C3-C4 -72°	4.04
3	C1-O2-C3-C4 -63°	12.68
4	C1-O2-C3-C4 158°	14.18
5	C1-O2-C3-C4 174°	16.30